**Calculated enthalpies of homolysis (gas phase, 298.15 K, machine-learned potential, ±0.5 kcal/mol)**

C#CCC=CC(=C)OC

| bond | radicals formed | enthalpy of homolysis (kcal/mol) |
| --- | --- | --- |
| C-H | [C]#CCC=CC(=C)OC + [H] | 133.4 |
| C-C | [CH]=CCC#C + C=[C]OC | 117.2 |
| C-H | [CH]=C(C=CCC#C)OC + [H] | 113.7 |
| C-H | C#CC[C]=CC(=C)OC + [H] | 111.2 |
| C-H | C#CCC=[C]C(=C)OC + [H] | 108.9 |
| C-C | [C]#C + [CH2]C=CC(=C)OC | 106.3 |
| C-H | C#CCC=CC(=C)O[CH2] + [H] | 98.3 |
| C-O | C#CCC=C[C]=C + C[O] | 93.2 |
| C-C | C#C[CH2] + [CH]=CC(=C)OC | 91.3 |
| C-H | C#C[CH]C=CC(=C)OC + [H] | 75.7 |
| C-O | C#CCC=CC(=C)[O] + [CH3] | 64.0 |

CNc1cnsn1

| bond | radicals formed | enthalpy of homolysis (kcal/mol) |
| --- | --- | --- |
| C-H | CNc1[c]nsn1 + [H] | 112.2 |
| C-N | C[NH] + [c]1cnsn1 | 104.9 |
| C-H | [CH2]Nc1cnsn1 + [H] | 92.6 |
| N-H | C[N]c1cnsn1 + [H] | 90.1 |
| C-N | [CH3] + [NH]c1cnsn1 | 75.2 |

N#Cc1ccnc(S)n1

| bond | radicals formed | enthalpy of homolysis (kcal/mol) |
| --- | --- | --- |
| C-C | [C]#N + Sc1n[c]ccn1 | 123.4 |
| C-H | N#Cc1[c]cnc(S)n1 + [H] | 116.7 |
| C-H | N#Cc1c[c]nc(S)n1 + [H] | 107.8 |
| S-H | N#Cc1ccnc([S])n1 + [H] | 90.0 |
| C-S | N#Cc1ccn[c]n1 + [SH] | 88.0 |

CC(CO)N=[N+]=[N-]

| bond | radicals formed | enthalpy of homolysis (kcal/mol) |
| --- | --- | --- |
| O-H | CC(C[O])N=[N+]=[N-] + [H] | 107.0 |
| C-H | [CH2]C(CO)N=[N+]=[N-] + [H] | 102.5 |
| C-O | [CH2]C(C)N=[N+]=[N-] + [OH] | 96.5 |
| C-H | CC([CH]O)N=[N+]=[N-] + [H] | 95.7 |
| C-H | C[C](CO)N=[N+]=[N-] + [H] | 91.2 |
| C-C | [CH3] + [N-]=[N+]=N[CH]CO | 83.9 |
| C-C | C[CH]N=[N+]=[N-] + [CH2]O | 79.3 |
| C-N | C[CH]CO + [N]=[N+]=[N-] | 74.5 |

CC(=O)CC=NC(C)=O

| bond | radicals formed | enthalpy of homolysis (kcal/mol) |
| --- | --- | --- |
| C-H | CC(=O)C[C]=NC(C)=O + [H] | 97.8 |
| C-H | [CH2]C(=O)N=CCC(C)=O + [H] | 97.0 |
| C-H | [CH2]C(=O)CC=NC(C)=O + [H] | 96.5 |
| C-H | CC(=O)[CH]C=NC(C)=O + [H] | 85.8 |
| C-C | [CH2]C(C)=O + [CH]=NC(C)=O | 85.5 |
| C-C | [CH3] + CC(=O)N=CC[C]=O | 85.4 |
| C-N | CC(=O)CC=[N] + C[C]=O | 76.4 |
| C-C | CC(=O)CC=N[C]=O + [CH3] | 73.5 |
| C-C | C[C]=O + [CH2]C=NC(C)=O | 71.3 |

CCSc1nnco1

| bond | radicals formed | enthalpy of homolysis (kcal/mol) |
| --- | --- | --- |
| C-H | CCSc1nn[c]o1 + [H] | 121.0 |
| C-H | [CH2]CSc1nnco1 + [H] | 101.0 |
| C-S | CC[S] + [c]1nnco1 | 97.3 |
| C-H | C[CH]Sc1nnco1 + [H] | 95.9 |
| C-C | [CH3] + [CH2]Sc1nnco1 | 85.8 |
| C-S | [CH2]C + [S]c1nnco1 | 72.0 |

NCCC(=S)[N+](=O)[O-]

| bond | radicals formed | enthalpy of homolysis (kcal/mol) |
| --- | --- | --- |
| N-H | [NH]CCC(=S)[N+](=O)[O-] + [H] | 100.9 |
| C-C | [CH2]CN + O=[N+]([O-])[C]=S | 90.6 |
| C-N | [NH2] + [CH2]CC(=S)[N+](=O)[O-] | 86.9 |
| C-H | N[CH]CC(=S)[N+](=O)[O-] + [H] | 81.4 |
| C-H | NC[CH]C(=S)[N+](=O)[O-] + [H] | 80.9 |
| C-C | [CH2]N + [CH2]C(=S)[N+](=O)[O-] | 64.7 |
| C-N | NCC[C]=S + O=[N+][O-] | 49.4 |

CC(=O)NCC#N

| bond | radicals formed | enthalpy of homolysis (kcal/mol) |
| --- | --- | --- |
| C-C | [CH2]NC(C)=O + [C]#N | 110.3 |
| N-H | CC(=O)[N]CC#N + [H] | 108.5 |
| C-H | [CH2]C(=O)NCC#N + [H] | 98.7 |
| C-N | C[C]=O + N#CC[NH] | 96.2 |
| C-C | [CH3] + N#CCN[C]=O | 89.9 |
| C-N | CC([NH])=O + [CH2]C#N | 84.9 |
| C-H | CC(=O)N[CH]C#N + [H] | 84.6 |